Computed bond lengths and angles of C[Si](C)(C)[C@@H](Cl)Cc1cccc(Cl)c1 (gas phase, atoms numbered as in the SMILES, hydrogens last):

bond: length (Å)
C1-Si2: 1.865
Si2-C3: 1.864
Si2-C4: 1.869
Si2-C5: 1.907
C5-Cl6: 1.810
C5-C7: 1.531
C7-C8: 1.506
C8:C9: 1.396
C9:C10: 1.388
C10:C11: 1.391
C11:C12: 1.387
C12-Cl13: 1.732
C12:C14: 1.389
C14:C8: 1.393

angle: value (degrees)
C1-Si2-C3: 111.0
C1-Si2-C4: 111.1
C1-Si2-C5: 108.2
C3-Si2-C4: 108.5
C3-Si2-C5: 108.1
C4-Si2-C5: 109.9
Si2-C5-Cl6: 107.8
Si2-C5-C7: 117.4
Cl6-C5-C7: 107.3
C5-C7-C8: 112.0
C7-C8-C9: 120.6
C7-C8-C14: 120.5
C9-C8-C14: 118.9
C8-C9-C10: 120.6